# Effects of one substituent (computed, isolated molecules, 298.15 K, ±0.5 kcal/mol)

## Bond dissociation enthalpy

| substituent | molecule | product | bond dissociation enthalpy (kcal/mol) |
| --- | --- | --- | --- |
| dihydroxyboryl | C=C(C)CPB(O)O | C=C(C)[CH]PB(O)O + [H] | 84.7 |
| H | C=C(C)CP | C=C(C)[CH]P + [H] | 85.4 |
| 2-oxopropyl | C=C(C)CPCC(C)=O | C=C(C)[CH]PCC(C)=O + [H] | 86.6 |
| allyl | C=CCPCC(=C)C | C=CCP[CH]C(=C)C + [H] | 86.8 |
| propargyl | C#CCPCC(=C)C | C#CCP[CH]C(=C)C + [H] | 87.1 |
| nitro | C=C(C)CP[N+](=O)[O-] | C=C(C)[CH]P[N+](=O)[O-] + [H] | 87.2 |
| 4-aminophenyl | C=C(C)CPc1ccc(N)cc1 | C=C(C)[CH]Pc1ccc(N)cc1 + [H] | 88.0 |
| hydroxy | C=C(C)CPO | C=C(C)[CH]PO + [H] | 89.0 |

## Deprotonation enthalpy

| substituent | molecule | product | deprotonation enthalpy (kcal/mol) |
| --- | --- | --- | --- |
| nitro | CC(CS)C[N+](=O)[O-] | CC([CH-][N+](=O)[O-])CS | 350.2 |
| formyl | CC(CS)CC=O | CC([CH-]C=O)CS | 356.9 |
| acetyl | CC(=O)CC(C)CS | CC(=O)[CH-]C(C)CS | 359.3 |
| methylsulfonyl | CC(CS)CS(C)(=O)=O | CC([CH-]S(C)(=O)=O)CS | 360.4 |
| carboxy | CC(CS)CC(=O)O | CC([CH-]C(=O)O)CS | 361.7 |
| methoxycarbonyl | COC(=O)CC(C)CS | COC(=O)[CH-]C(C)CS | 364.5 |
| carbamoyl | CC(CS)CC(N)=O | CC([CH-]C(N)=O)CS | 367.8 |
| cyano | CC(CS)CC#N | CC([CH-]C#N)CS | 368.6 |